Bond strengths (computed, isolated molecules, 298.15 K, machine-learned potential, ±0.5 kcal/mol)

C#CCC=CC(=O)CS:

| bond | radicals formed | bond dissociation enthalpy (kcal/mol) |
| --- | --- | --- |
| C-C | [C]#C + [CH2]C=CC(=O)CS | 107.4 |
| C-C | C#C[CH2] + [CH]=CC(=O)CS | 90.4 |
| C-C | [CH]=CCC#C + O=[C]CS | 97.9 |
| C-C | C#CCC=C[C]=O + [CH2]S | 76.8 |
| C-S | C#CCC=CC([CH2])=O + sulfanyl radical, [SH] | 67.9 |
| C-H | [C]#CCC=CC(=O)CS + hydrogen atom, [H] | 133.6 |
| C-H | C#C[CH]C=CC(=O)CS + hydrogen atom, [H] | 77.1 |
| C-H | C#CC[C]=CC(=O)CS + hydrogen atom, [H] | 109.5 |
| C-H | C#CCC=[C]C(=O)CS + hydrogen atom, [H] | 110.9 |
| C-H | C#CCC=CC(=O)[CH]S + hydrogen atom, [H] | 80.5 |
| S-H | C#CCC=CC(=O)C[S] + hydrogen atom, [H] | 87.5 |

C#CCC=CC(=O)Cc1ccccc1:

| bond | radicals formed | bond dissociation enthalpy (kcal/mol) |
| --- | --- | --- |
| C-C | [C]#C + [CH2]C=CC(=O)Cc1ccccc1 | 107.3 |
| C-C | C#C[CH2] + [CH]=CC(=O)Cc1ccccc1 | 90.5 |
| C-C | [CH]=CCC#C + O=[C]Cc1ccccc1 | 98.0 |
| C-C | C#CCC=C[C]=O + benzyl radical, [CH2]c1ccccc1 | 71.4 |
| C-C | C#CCC=CC([CH2])=O + phenyl radical, [c]1ccccc1 | 96.4 |
| C-H | [C]#CCC=CC(=O)Cc1ccccc1 + hydrogen atom, [H] | 133.4 |
| C-H | C#C[CH]C=CC(=O)Cc1ccccc1 + hydrogen atom, [H] | 76.9 |
| C-H | C#CC[C]=CC(=O)Cc1ccccc1 + hydrogen atom, [H] | 109.1 |
| C-H | C#CCC=[C]C(=O)Cc1ccccc1 + hydrogen atom, [H] | 110.4 |
| C-H | C#CCC=CC(=O)[CH]c1ccccc1 + hydrogen atom, [H] | 83.1 |
| C-H | C#CCC=CC(=O)Cc1[c]cccc1 + hydrogen atom, [H] | 112.7 |
| C-H | C#CCC=CC(=O)Cc1c[c]ccc1 + hydrogen atom, [H] | 112.6 |
| C-H | C#CCC=CC(=O)Cc1cc[c]cc1 + hydrogen atom, [H] | 112.9 |

C=CCC(=O)C=CCBr:

| bond | radicals formed | bond dissociation enthalpy (kcal/mol) |
| --- | --- | --- |
| C-C | vinyl radical, [CH]=C + [CH2]C(=O)C=CCBr | 93.8 |
| C-C | allyl radical, [CH2]C=C + O=[C]C=CCBr | 68.6 |
| C-C | C=CC[C]=O + [CH]=CCBr | 96.0 |
| C-C | [CH]=CC(=O)CC=C + [CH2]Br | 100.1 |
| C-Br | [CH2]C=CC(=O)CC=C + bromine atom, [Br] | 52.4 |
| C-H | [CH]=CCC(=O)C=CCBr + hydrogen atom, [H] | 111.1 |
| C-H | C=[C]CC(=O)C=CCBr + hydrogen atom, [H] | 107.9 |
| C-H | C=C[CH]C(=O)C=CCBr + hydrogen atom, [H] | 79.9 |
| C-H | C=CCC(=O)[C]=CCBr + hydrogen atom, [H] | 109.5 |
| C-H | C=CCC(=O)C=[C]CBr + hydrogen atom, [H] | 109.4 |
| C-H | C=CCC(=O)C=C[CH]Br + hydrogen atom, [H] | 81.9 |